Relaxed molecules, computed positions (Å). Atoms in the order of the SMILES, hydrogens last

22
C6H7F3O5S
C 0.604 4.129 0.508
S -0.612 3.122 1.294
O -1.787 3.110 0.477
O -0.681 3.502 2.673
C 0.116 1.520 1.241
C -0.485 0.534 0.581
C 0.095 -0.830 0.617
O 1.117 -1.141 1.165
O -0.703 -1.695 -0.057
C -0.230 -3.024 -0.111
O 0.739 -3.171 -1.129
C 0.258 -3.469 -2.353
F -0.615 -2.566 -2.796
F -0.368 -4.650 -2.368
F 1.275 -3.524 -3.186
H 1.538 4.048 1.057
H 0.717 3.815 -0.525
H 0.223 5.147 0.562
H 1.021 1.373 1.816
H -1.399 0.702 0.028
H -1.099 -3.644 -0.305
H 0.272 -3.285 0.812

Bonds of each atom but hydrogen, with their lengths:
C1: S2 1.764, H16 1.086, H17 1.086, H18 1.088
S2: C1 1.764, O3 1.431, O4 1.432, C5 1.760
O3: S2 1.431
O4: S2 1.432
C5: S2 1.760, C6 1.330, H19 1.082
C6: C5 1.330, C7 1.483, H20 1.081
C7: C6 1.483, O8 1.201, O9 1.356
O8: C7 1.201
O9: C7 1.356, C10 1.412
C10: O9 1.412, O11 1.413, H21 1.085, H22 1.083
O11: C10 1.413, C12 1.348
C12: O11 1.348, F13 1.332, F14 1.337, F15 1.316
F13: C12 1.332
F14: C12 1.337
F15: C12 1.316

Double bonds: S2=O3, S2=O4, C5=C6, C7=O8

SMILES: CS(=O)(=O)/C=C/C(=O)OCOC(F)(F)F


21
C8H11ClO
C -1.727 2.198 -1.811
C -1.635 1.328 -0.587
O -2.586 0.707 -0.160
C -0.306 1.255 0.076
C -0.284 1.030 1.564
C 0.079 -0.101 0.661
C 1.487 -0.514 0.557
C 1.950 -1.738 0.285
C 1.114 -2.938 0.017
Cl 1.357 -4.168 1.308
H -1.447 3.221 -1.558
H -1.017 1.847 -2.562
H -2.735 2.175 -2.213
H 0.493 1.840 -0.359
H 0.510 1.503 2.121
H -1.250 0.979 2.043
H -0.689 -0.850 0.537
H 2.214 0.273 0.731
H 3.021 -1.898 0.265
H 0.053 -2.721 -0.005
H 1.400 -3.428 -0.908

Bonds of each atom but hydrogen, with their lengths:
C1: C2 1.505, H11 1.090, H12 1.091, H13 1.085
C2: C1 1.505, O3 1.213, C4 1.487
O3: C2 1.213
C4: C2 1.487, C5 1.505, C6 1.526, H14 1.082
C5: C4 1.505, C6 1.492, H15 1.079, H16 1.079
C6: C4 1.526, C5 1.492, C7 1.471, H17 1.080
C7: C6 1.471, C8 1.337, H18 1.085
C8: C7 1.337, C9 1.487, H19 1.083
C9: C8 1.487, Cl10 1.800, H20 1.083, H21 1.085
Cl10: C9 1.800

Double bonds: C2=O3, C7=C8

SMILES: CC(=O)[C@H]1C[C@@H]1/C=C\CCl